## Geometry (computed, isolated molecules, Å, at the energy minimum)

### COC[C@](N)(O)F, C3H8FNO2

Rotational constants (GHz): 4.608, 1.856, 1.778

15
C3H8FNO2
C 0.8429 1.7221 -1.0480
O 0.3225 1.4120 0.2367
C -0.6940 0.4356 0.2291
C -0.1031 -0.9478 0.4588
N -1.0986 -1.9245 0.6807
O 0.7573 -0.9544 1.5208
F 0.6437 -1.2563 -0.7062
H 1.3369 0.8640 -1.4999
H 1.5583 2.5260 -0.9049
H 0.0428 2.0676 -1.7063
H -1.3587 0.6476 1.0630
H -1.2620 0.4507 -0.7041
H -1.5471 -2.1750 -0.1884
H -0.6754 -2.7506 1.0814
H 1.2347 -0.1168 1.4873

### COC[C@](N)(O)OC, C4H11NO3

Rotational constants (GHz): 4.210, 1.233, 1.213

19
C4H11NO3
C 0.1076 2.7042 -0.7552
O 0.3644 1.9824 0.4371
C -0.5332 0.9195 0.6579
C 0.0382 -0.4063 0.1662
N 1.3808 -0.6869 0.6241
O 0.0682 -0.3652 -1.2333
O -0.8393 -1.3754 0.6640
C -0.6735 -2.6739 0.1169
H -0.8856 3.1590 -0.7213
H 0.1792 2.0637 -1.6332
H 0.8555 3.4900 -0.8110
H -0.6931 0.8335 1.7318
H -1.4938 1.0949 0.1691
H 1.9360 0.1538 0.5121
H 1.3517 -0.9022 1.6125
H 0.7802 -0.9530 -1.5038
H -0.9466 -2.6874 -0.9381
H 0.3502 -3.0295 0.2348
H -1.3470 -3.3212 0.6692

### COC[C@](N)(O)[S@](C)=O, C4H11NO3S

Rotational constants (GHz): 2.652, 0.899, 0.827

20
C4H11NO3S
C -2.4206 -1.2150 -1.0929
O -2.0539 -1.0038 0.2629
C -0.6779 -1.1477 0.5165
C 0.1024 0.1300 0.2034
N -0.4686 1.2235 0.9084
O 0.2293 0.3729 -1.1694
S 1.8452 -0.2018 0.7979
C 2.4415 1.4867 0.7196
O 2.4355 -0.8980 -0.3905
H -3.5061 -1.2390 -1.1176
H -2.0503 -0.4207 -1.7386
H -2.0310 -2.1726 -1.4473
H -0.5792 -1.3622 1.5805
H -0.2495 -1.9747 -0.0578
H -0.2430 2.0945 0.4489
H -1.4757 1.1161 0.9235
H 0.9845 -0.1745 -1.4620
H 2.2095 1.8947 -0.2623
H 3.5180 1.4259 0.8557
H 1.9901 2.0660 1.5209

### COC[C@](N)(O)[S@@](C)=O, C4H11NO3S

Rotational constants (GHz): 1.996, 1.133, 0.988

20
C4H11NO3S
C -1.5679 0.0845 -2.0397
O -1.5416 0.2496 -0.6295
C -0.8834 -0.7809 0.0675
C 0.6171 -0.5597 0.1720
N 1.2988 -0.9027 -1.0494
O 1.0813 -1.2261 1.3070
S 1.0506 1.2373 0.4120
C -0.0518 1.5866 1.7793
O 2.4159 1.0817 1.0143
H -2.1719 0.8972 -2.4315
H -2.0351 -0.8686 -2.3016
H -0.5671 0.1235 -2.4649
H -1.0690 -1.7555 -0.3984
H -1.2921 -0.8018 1.0751
H 2.2829 -0.6674 -0.9684
H 1.2430 -1.9060 -1.1811
H 1.9296 -0.7966 1.5262
H 0.2722 2.5444 2.1788
H 0.0582 0.8063 2.5289
H -1.0699 1.6543 1.4036

### COC[C@](N)(O)c1ccc(N)cc1, C9H14N2O2

Rotational constants (GHz): 1.886, 0.382, 0.379

27
C9H14N2O2
C -2.0337 3.5078 -0.9991
O -1.2001 2.4850 -1.4976
C -0.8231 1.5724 -0.4837
C 0.0384 0.4992 -1.1396
N 1.2462 1.1311 -1.6184
O -0.7274 -0.1112 -2.1756
C 0.3705 -0.5723 -0.1257
C 1.4252 -0.3959 0.7687
C 1.6999 -1.3439 1.7445
C 0.9242 -2.4993 1.8484
N 1.1634 -3.4300 2.8638
C -0.1344 -2.6759 0.9567
C -0.4076 -1.7230 -0.0148
H -2.2918 4.1540 -1.8328
H -1.5168 4.0928 -0.2340
H -2.9475 3.0912 -0.5669
H -0.2536 2.0793 0.3006
H -1.7090 1.1026 -0.0451
H 1.7784 0.4624 -2.1598
H 1.0003 1.9035 -2.2249
H -1.1504 0.6117 -2.6504
H 2.0398 0.4893 0.6880
H 2.5226 -1.1889 2.4309
H 0.8448 -4.3602 2.6499
H 2.1139 -3.4408 3.1947
H -0.7474 -3.5657 1.0259
H -1.2246 -1.8751 -0.7040

### COCC[C@](N)(O)C(=O)O, C5H11NO4

Rotational constants (GHz): 2.816, 0.719, 0.683

21
C5H11NO4
C -2.4684 -1.0915 1.5457
O -1.3544 -1.0121 0.6830
C -1.4008 0.1578 -0.1169
C -0.1867 0.1959 -1.0193
C 1.1199 0.5024 -0.2750
N 1.4884 -0.6033 0.5761
O 1.0088 1.7086 0.4480
C 2.2184 0.6908 -1.3356
O 2.4224 1.7582 -1.8527
O 2.8777 -0.4193 -1.6472
H -3.4009 -1.1044 0.9748
H -2.3798 -2.0163 2.1076
H -2.4909 -0.2456 2.2380
H -1.4256 1.0469 0.5203
H -2.3104 0.1452 -0.7266
H -0.0962 -0.7514 -1.5529
H -0.3309 0.9860 -1.7570
H 0.6639 -0.9985 1.0115
H 2.1157 -0.2742 1.2991
H 1.3475 2.4004 -0.1358
H 2.5821 -1.0755 -0.9852